Computed electron affinities of radicals (isolated molecules, 298.15 K, machine-learned potential, ±0.6 kcal/mol)

radical: anion | electron affinity (kcal/mol)
[O]C(=O)CC=NCCl: O=C([O-])CC=NCCl | 90.4
[CH2]S(=O)(=O)c1cccc(NC(=O)CCl)c1: [CH2-]S(=O)(=O)c1cccc(NC(=O)CCl)c1 | 58.7
CS(=O)(=O)c1cccc([N]C(=O)CCl)c1: CS(=O)(=O)c1cccc([N-]C(=O)CCl)c1 | 79.8
CS(=O)(=O)c1cccc(NC(=O)[CH]Cl)c1: CS(=O)(=O)c1cccc(NC(=O)[CH-]Cl)c1 | 56.0